**Computed conformers (gas phase, atoms numbered as in the SMILES, hydrogens last, ±0.4 kJ/mol)**

**C=C[C@H](O/C=C/[C@H]1CO1)C(C)=O**

| conformer | shape | energy above the lowest (kJ/mol) |
| --- | --- | --- |
| 1 | C1-C2-C3-O4 -145°; C2-C3-O4-C5 170°; C3-O4-C5-C6 2°; C5-C6-C7-C8 -74°; C2-C3-C10-C11 81° | 0.00 |
| 2 | C1-C2-C3-O4 6°; C2-C3-O4-C5 82°; C3-O4-C5-C6 -6°; C5-C6-C7-C8 -73°; C2-C3-C10-C11 100° | 0.49 |
| 3 | C1-C2-C3-O4 -132°; C2-C3-O4-C5 66°; C3-O4-C5-C6 -180°; C5-C6-C7-C8 158°; C2-C3-C10-C11 88° | 6.19 |
| 4 | C1-C2-C3-O4 -115°; C2-C3-O4-C5 74°; C3-O4-C5-C6 -167°; C5-C6-C7-C8 -71°; C2-C3-C10-C11 155° | 9.49 |

**C=C[C@H](O/C=C/[C@@H]1CO1)C(C)=O**

| conformer | shape | energy above the lowest (kJ/mol) |
| --- | --- | --- |
| 1 | C1-C2-C3-O4 4°; C2-C3-O4-C5 169°; C3-O4-C5-C6 2°; C5-C6-C7-C8 72°; C2-C3-C10-C11 89° | 0.00 |
| 2 | C1-C2-C3-O4 -139°; C2-C3-O4-C5 171°; C3-O4-C5-C6 1°; C5-C6-C7-C8 71°; C2-C3-C10-C11 81° | 4.30 |
| 3 | C1-C2-C3-O4 157°; C2-C3-O4-C5 168°; C3-O4-C5-C6 2°; C5-C6-C7-C8 73°; C2-C3-C10-C11 85° | 4.38 |
| 4 | C1-C2-C3-O4 5°; C2-C3-O4-C5 169°; C3-O4-C5-C6 4°; C5-C6-C7-C8 -34°; C2-C3-C10-C11 91° | 4.90 |
| 5 | C1-C2-C3-O4 -14°; C2-C3-O4-C5 -66°; C3-O4-C5-C6 -176°; C5-C6-C7-C8 70°; C2-C3-C10-C11 157° | 15.05 |

**ClC(Cl)c1cccs1**

| conformer | shape | energy above the lowest (kJ/mol) |
| --- | --- | --- |
| 1 | Cl1-C2-C4-C5 118° | 0.00 |
| 2 | Cl1-C2-C4-C5 -61° | 3.10 |

**N#Cc1cscc1C=O**

| conformer | shape | energy above the lowest (kJ/mol) |
| --- | --- | --- |
| 1 | C6-C7-C8-O9 -1° | 0.00 |
| 2 | C6-C7-C8-O9 180° | 5.33 |